# Enthalpies of isomers, calculated (gas phase, 298.15 K)

## C14H14N6O2S (±4 kJ/mol)

isomer: enthalpy above the lowest of these (kJ/mol)
C=C(SC)c1cnc(NC(=O)c2cncc(NC(C)=O)n2)cn1: 0
O=C(O)CN(c1ccccn1)c1scnc1CCn1cncn1: 10
CNc1ccc(N[C@H](Nc2ncon2)C(=O)c2cnsc2)cc1: 186
O=C(c1cnccn1)c1ccnc(/N=N/[C@H]2CCS[C@@H](O)C2)n1: 216

## C5H8O2S (±1.5 kJ/mol)

O=C(O)[C@H]1CCCS1: 0
C/C(=C/S)CC(=O)O: 52
CC(=O)CCC(O)=S: 60
CS/C=C\CC(=O)O: 68
COC(=O)/C=C(/C)S: 74
O=C(O)C[C@H]1C[C@@H]1S: 90
COC(=O)C/C=C\S: 105
O=C[C@H]1C[C@@H](S)CO1: 140
CSCC(=C=O)CO: 174
CC(=S)OC[C@H]1CO1: 227
C=C=CCS(C)(=O)=O: 250
C#C[C@H](O)C[S@](C)=O: 321